**Reaction enthalpies from bond strengths, computed (gas phase, 298.15 K, bond dissociation enthalpies in kJ/mol, machine-learned potential, ±2 kJ/mol)**

CC(C)(C)c1cc(S(C)(=O)=O)n[nH]1 + C -> CC + CC(C)c1cc(S(C)(=O)=O)n[nH]1
Broken: C-C in CC(C)(C)c1cc(S(C)(=O)=O)n[nH]1 318.7, C-H in C 438.0
Formed: C-C in CC 376.5, C-H in CC(C)c1cc(S(C)(=O)=O)n[nH]1 359.5
ΔH = 756.7 - 736.0 = 20.7 kJ/mol